Enthalpies of homolysis of CN(C)C1CCN(Br)C1 (calculated, gas phase, 298.15 K, some bonds left out, machine-learned potential, ±0.5 kcal/mol):

bond: radicals formed | enthalpy of homolysis (kcal/mol)
- C-H: CN(C)C1[CH]CN(Br)C1 + [H] | 99.3
- C-H: [CH2]N(C)C1CCN(Br)C1 + [H] | 93.4
- C-H: CN(C)[C]1CCN(Br)C1 + [H] | 91.4
- C-N: [CH3] + C[N]C1CCN(Br)C1 | 78.4
- C-N: C[N]C + BrN1C[CH]CC1 | 77.8
- Br-N: CN(C)C1CC[N]C1 + [Br] | 45.3